Electron affinities of radicals (calculated, gas phase, 298.15 K, ±2 kJ/mol):

radical: anion, electron affinity (kJ/mol)
[NH]CNC(=O)C(N)CF: [NH-]CNC(=O)C(N)CF, 147
NCNC(=O)[C](N)CF: NCNC(=O)[C-](N)CF, 163
[NH]C(CF)C(=O)NCN: [NH-]C(CF)C(=O)NCN, 171
[CH2]C(=O)NC=C=CCl: [CH2-]C(=O)NC=C=CCl, 219
CC(=O)[N]C=C=CCl: CC(=O)[N-]C=C=CCl, 269
NC[N]C(=O)C(N)CF: NC[N-]C(=O)C(N)CF, 316